**Calculated acidities (gas phase, 298.15 K, ±0.5 kcal/mol)**

**N#CCc1cccc(N=[N+]=[N-])c1**

| ion formed | atom | deprotonation enthalpy (kcal/mol) |
| --- | --- | --- |
| N#C[CH-]c1cccc(N=[N+]=[N-])c1 | C | 344.1 |

**CC(C)(CCO)c1ccccc1**

| ion formed | atom | deprotonation enthalpy (kcal/mol) |
| --- | --- | --- |
| CC(C)(CC[O-])c1ccccc1 | O | 369.8 |